Calculated positions (Å), a molecule relaxed and distorted. Atoms in the order of the SMILES, hydrogens last

OCCCSCCl

Relaxed:
Positions:
O1 0.64 0.45 -1.93
C2 0.37 -0.90 -1.57
C3 0.35 -1.13 -0.06
C4 -0.92 -0.66 0.64
S5 -1.36 1.08 0.46
C6 0.10 1.86 1.13
Cl7 0.41 1.45 2.85
H8 -0.10 0.98 -1.63
H9 1.16 -1.49 -2.01
H10 -0.58 -1.23 -2.01
H11 0.44 -2.20 0.13
H12 1.22 -0.65 0.38
H13 -0.86 -0.87 1.71
H14 -1.79 -1.19 0.25
H15 0.99 1.58 0.58
H16 -0.05 2.93 1.08

7.08 eV higher:
Positions:
O1 0.59 0.61 -2.04
C2 0.33 -0.95 -1.54
C3 0.37 -1.15 -0.01
C4 -1.03 -0.68 0.59
S5 -1.34 1.09 0.42
C6 0.16 1.86 1.19
Cl7 0.46 1.48 2.93
H8 0.05 0.83 -1.69
H9 1.11 -1.47 -2.02
H10 -0.60 -1.22 -2.00
H11 0.41 -2.17 0.07
H12 1.24 -0.62 0.23
H13 -0.72 -0.85 1.62
H14 -1.70 -1.20 0.33
H15 0.99 1.58 0.51
H16 -0.11 2.86 1.03